## Conformers (calculated, gas phase, atoms numbered as in the SMILES, hydrogens last, ±0.1 kcal/mol)

### O=C(O[C@@H](S[C@H]1CNCN1)c1ccccc1)[C@@H]1CCc2n[nH]nc21

conformer: shape | ΔE (kcal/mol)
1: O1-C2-O3-C4 1°; C2-O3-C4-S5 119°; O3-C4-S5-C6 -81°; C4-S5-C6-C7 -58°; O3-C4-C11-C12 156°; hydrogen bond N8-H···O1 2.14 Å | 0.00
2: O1-C2-O3-C4 1°; C2-O3-C4-S5 142°; O3-C4-S5-C6 -88°; C4-S5-C6-C7 70°; O3-C4-C11-C12 133° | 0.00
3: O1-C2-O3-C4 9°; C2-O3-C4-S5 113°; O3-C4-S5-C6 -78°; C4-S5-C6-C7 -61°; O3-C4-C11-C12 146°; hydrogen bond N8-H···O1 2.17 Å | 0.51
4: O1-C2-O3-C4 -2°; C2-O3-C4-S5 160°; O3-C4-S5-C6 -77°; C4-S5-C6-C7 -62°; O3-C4-C11-C12 126° | 0.68
5: O1-C2-O3-C4 -6°; C2-O3-C4-S5 103°; O3-C4-S5-C6 -80°; C4-S5-C6-C7 88°; O3-C4-C11-C12 -16° | 2.11

### O=C[C@@H](COC(F)(F)F)OC(=O)c1nnno1

1: O1-C2-C3-C4 55°; C2-C3-C4-O5 60°; C3-C4-O5-C6 -177°; C4-O5-C6-F7 -60°; C2-C3-O10-C11 160° | 0.00
2: O1-C2-C3-C4 63°; C2-C3-C4-O5 56°; C3-C4-O5-C6 178°; C4-O5-C6-F7 -61°; C2-C3-O10-C11 70° | 0.10
3: O1-C2-C3-C4 -118°; C2-C3-C4-O5 -65°; C3-C4-O5-C6 174°; C4-O5-C6-F7 -63°; C2-C3-O10-C11 72° | 0.28
4: O1-C2-C3-C4 -117°; C2-C3-C4-O5 -166°; C3-C4-O5-C6 -171°; C4-O5-C6-F7 63°; C2-C3-O10-C11 74° | 0.69

### NC=C=Cc1cccs1

1: H10-N1-C2-C3 -18°; C3-C4-C5-C6 -179° | 0.00
2: H10-N1-C2-C3 143°; C3-C4-C5-C6 -2° | 1.07
3: H10-N1-C2-C3 144°; C3-C4-C5-C6 -2° | 1.15

### NS(=O)(=O)[C@@H]1CCCCC[C@@H]1Cl

1: H13-N1-S2-O3 174°; N1-S2-C5-C6 63° | 0.00
2: H13-N1-S2-O3 -8°; N1-S2-C5-C6 60° | 0.51
3: H13-N1-S2-O3 174°; N1-S2-C5-C6 55° | 1.16
4: H13-N1-S2-O3 -7°; N1-S2-C5-C6 -62° | 1.49
5: H13-N1-S2-O3 -127°; N1-S2-C5-C6 177° | 2.62

### NS(=O)(=O)[C@@H]1CCCCC[C@H]1Cl

1: H13-N1-S2-O3 121°; N1-S2-C5-C6 -178° | 0.00
2: H13-N1-S2-O3 -144°; N1-S2-C5-C6 -164° | 0.19
3: H13-N1-S2-O3 -141°; N1-S2-C5-C6 -160° | 0.24
4: H13-N1-S2-O3 155°; N1-S2-C5-C6 -152° | 0.91
5: H13-N1-S2-O3 -6°; N1-S2-C5-C6 -47° | 1.46

### CC(=O)N/C=C/C=C/C#N

1: C1-C2-N4-C5 178°; C2-N4-C5-C6 180°; C5-C6-C7-C8 180° | 0.00
2: C1-C2-N4-C5 -178°; C2-N4-C5-C6 -1°; C5-C6-C7-C8 179° | 1.36
3: C1-C2-N4-C5 0°; C2-N4-C5-C6 180°; C5-C6-C7-C8 180° | 1.39
4: C1-C2-N4-C5 178°; C2-N4-C5-C6 177°; C5-C6-C7-C8 -26° | 3.35
5: C1-C2-N4-C5 0°; C2-N4-C5-C6 -1°; C5-C6-C7-C8 -180° | 4.70